## Enthalpies of isomers, computed (isolated molecules, 298.15 K, ±0.2 kcal/mol)

### C5H8O4S

| isomer | enthalpy above the lowest of these (kcal/mol) |
| --- | --- |
| CS(=O)(=O)/C=C\CC(=O)O | 0.4 |
| CS(=O)(=O)/C=C/CC(=O)O | 0.0 |

### C10H9NO2

| isomer | enthalpy above the lowest of these (kcal/mol) |
| --- | --- |
| O=C(O)/N=C\C=C/c1ccccc1 | 4.9 |
| O=C(O)/N=C/C=C\c1ccccc1 | 3.4 |
| O=C(O)/N=C\C=C\c1ccccc1 | 1.8 |
| O=C(O)/N=C/C=C/c1ccccc1 | 0.0 |